# Enthalpies of isomers (calculated, isolated molecules, 298.15 K)

## C8H7F3O (±0.9 kJ/mol)

isomer: ΔH relative to the lowest isomer listed (kJ/mol)
C#CCC(=O)/C=C/CC(F)(F)F: 0.0
C#CCC(=O)/C=C\CC(F)(F)F: 1.8

## C10H13F3N4O2S (±1.3 kJ/mol)

C[C@H]1Nc2nnccc2N1C[C@@H](C(F)(F)F)S(C)(=O)=O: 0.0
C[C@H]1Nc2nnccc2N1C[C@H](C(F)(F)F)S(C)(=O)=O: 0.7

## C13H17F3N4Si (±4 kJ/mol)

C[Si@](CNCc1ccccc1)(CC(F)(F)F)n1nccn1: 0.0
CC[Si@](C)(CNc1ccnnc1)c1c[nH]c(C(F)(F)F)c1: 100.3

## C6H14O3S (±0.8 kJ/mol)

CC[C@](O)(C[S@@](C)=O)OC: 0.0
CC[C@](O)(C[S@](C)=O)OC: 2.8

## C12H11BrO2 (±3 kJ/mol)

Br[C@H](Cc1ccco1)Oc1ccccc1: 0.0
Br[C@H](COc1ccccc1)c1ccco1: 14.4
C=C/C=C(\Br)C(=O)c1ccc(OC)cc1: 61.0

## C4H5N3O3 (±1.9 kJ/mol)

O=C(O)c1n[nH]c(CO)n1: 0.0
CC(=O)Nc1nnc(O)o1: 44.2
O=C(CO)Nc1nnco1: 80.3
O=C(O)N(O)c1c[nH]cn1: 86.2
COC(=O)Oc1c[nH]nn1: 112.2
CC(=O)OCC(=O)N=[N+]=[N-]: 125.3
COc1nnoc1C(N)=O: 191.9
N#CCC(=O)NC[N+](=O)[O-]: 251.9
COc1nc([N+](=O)[O-])c[nH]1: 306.3
Nc1c(/C=N/O)noc1O: 307.3
COc1c[nH]c([N+](=O)[O-])n1: 329.1
N#CC/C(C[N+](=O)[O-])=N\O: 443.5

## C14H15NO2S (±1.2 kJ/mol)

CS(=O)(=O)[C@H]1C=CCC[C@@H]1c1ccc(C#N)cc1: 0.0
CS(=O)(=O)[C@H]1C=CCC[C@H]1c1ccc(C#N)cc1: 5.2

## C8H13O3P (±0.9 kJ/mol)

CP(C)[C@H]1CC[C@@H](C(=O)O)C1=O: 0.0
CP(C)[C@H]1CC[C@H](C(=O)O)C1=O: 3.8